## Enthalpies of homolysis, calculated (gas phase, 298.15 K, some bonds left out, from a machine-learned potential, ±2 kJ/mol)

### O=[N+]([O-])NC(=S)NC1CC1

bond,radicals formed,enthalpy of homolysis (kJ/mol)
C-N,[NH][N+](=O)[O-] + S=[C]NC1CC1,373.4
C-N,O=[N+]([O-])N[C]=S + [NH]C1CC1,378.8
C-N,[NH]C(=S)N[N+](=O)[O-] + [CH]1CC1,385.8
N-H,O=[N+]([O-])[N]C(=S)NC1CC1 + hydrogen atom ([H]),368.0
N-H,O=[N+]([O-])NC(=S)[N]C1CC1 + hydrogen atom ([H]),408.0
C-H,O=[N+]([O-])NC(=S)N[C]1CC1 + hydrogen atom ([H]),431.6
C-H,O=[N+]([O-])NC(=S)NC1[CH]C1 + hydrogen atom ([H]),457.4
N-N,O=[N+][O-] + [NH]C(=S)NC1CC1,160.7

### CN(C)CNC(=O)OCCN

bond,radicals formed,enthalpy of homolysis (kJ/mol)
C-N,methyl radical ([CH3]) + C[N]CNC(=O)OCCN,339.0
C-N,C[N]C + [CH2]NC(=O)OCCN,320.6
C-N,[CH2]N(C)C + [NH]C(=O)OCCN,380.5
C-N,CN(C)C[NH] + NCCO[C]=O,427.5
C-O,CN(C)CN[C]=O + NCC[O],414.0
C-O,CN(C)CNC([O])=O + [CH2]CN,377.4
C-C,[CH2]OC(=O)NCN(C)C + [CH2]N,346.1
C-N,[CH2]COC(=O)NCN(C)C + amino radical ([NH2]),364.1
C-H,[CH2]N(C)CNC(=O)OCCN + hydrogen atom ([H]),388.5
C-H,CN(C)[CH]NC(=O)OCCN + hydrogen atom ([H]),394.5
N-H,CN(C)C[N]C(=O)OCCN + hydrogen atom ([H]),451.2
C-H,CN(C)CNC(=O)O[CH]CN + hydrogen atom ([H]),410.3
C-H,CN(C)CNC(=O)OC[CH]N + hydrogen atom ([H]),371.6
N-H,CN(C)CNC(=O)OCC[NH] + hydrogen atom ([H]),421.2

### NC(=O)c1ccnc(C(F)(F)F)n1

bond,radicals formed,enthalpy of homolysis (kJ/mol)
C-N,amino radical ([NH2]) + O=[C]c1ccnc(C(F)(F)F)n1,448.9
C-C,N[C]=O + FC(F)(F)c1n[c]ccn1,416.0
C-C,NC(=O)c1ccn[c]n1 + F[C](F)F,433.2
C-F,NC(=O)c1ccnc([C](F)F)n1 + fluorine atom ([F]),491.9
C-H,NC(=O)c1[c]cnc(C(F)(F)F)n1 + hydrogen atom ([H]),491.9
C-H,NC(=O)c1c[c]nc(C(F)(F)F)n1 + hydrogen atom ([H]),454.2